## Electron affinities of radicals (calculated, isolated molecules, 298.15 K, ±1.8 kJ/mol)

radical	anion	electron affinity (kJ/mol)
[NH]C(CO)CS	[NH-]C(CO)CS	160.1
NC(C[O])CS	NC(C[O-])CS	212.6
N#C[CH]NS(=O)(=O)CF	N#C[CH-]NS(=O)(=O)CF	220.8
NC(CO)C[S]	NC(CO)C[S-]	233.0
N#CCNS(=O)(=O)[CH]F	N#CCNS(=O)(=O)[CH-]F	237.4
Fc1cnsc1[S]	Fc1cnsc1[S-]	284.1
N#CC[N]S(=O)(=O)CF	N#CC[N-]S(=O)(=O)CF	379.9